**Computed reaction energies (isolated molecules, 298.15 K, machine-learned potential, ±3 kJ/mol)**

| reaction | type | reaction enthalpy (kJ/mol) | Gibbs energy of reaction (kJ/mol) |
| --- | --- | --- | --- |
| C=Cc1cccc(P(C)C)c1 + water (O) ⇌ CP(C)c1cccc(CCO)c1 | addition of water to the C=C bond | -32.2 | 15.7 |
| C=Cc1cccc(P(C)C)c1 + chlorine (ClCl) ⇌ C=Cc1cccc(P(C)C)c1Cl + hydrogen chloride (Cl) | chlorination of the aromatic ring | -118.9 | -113.7 |
| C=Cc1cccc(P(C)C)c1 + hydrogen chloride (Cl) ⇌ CC(Cl)c1cccc(P(C)C)c1 | addition of hydrogen chloride to the C=C bond | -59.8 | -14.0 |
| C=Cc1cccc(P(C)C)c1 + nitric acid (O[N+](=O)[O-]) ⇌ C=Cc1cccc(P(C)C)c1[N+](=O)[O-] + water (O) | nitration of the aromatic ring with nitric acid | -107.2 | -99.8 |
| C=Cc1cccc(S(C)(=O)=O)c1 + 1,3-butadiene (C=CC=C) ⇌ CS(=O)(=O)c1cccc(C2CC=CCC2)c1 | Diels-Alder reaction with 1,3-butadiene | -158.8 | -95.9 |
| C=Cc1cccc(S(C)(=O)=O)c1 + hydrogen bromide (Br) ⇌ CS(=O)(=O)c1cccc(CCBr)c1 | addition of hydrogen bromide to the C=C bond | -63.3 | -16.0 |
| C=Cc1cccc(S(C)(=O)=O)c1 + water (O) ⇌ CS(=O)(=O)c1cccc(CCO)c1 | addition of water to the C=C bond | -31.1 | 16.6 |
| C=Cc1cccc(S(C)(=O)=O)c1 + chlorine (ClCl) ⇌ C=Cc1cccc(S(=O)(=O)CCl)c1 + hydrogen chloride (Cl) | chlorination of a saturated carbon | -97.1 | -94.2 |
| C=Cc1cccc(S(C)=O)c1 + nitric acid (O[N+](=O)[O-]) ⇌ C=Cc1cc(S(C)=O)ccc1[N+](=O)[O-] + water (O) | nitration of the aromatic ring with nitric acid | -107.1 | -99.8 |
| C=Cc1cccc(S(C)=O)c1 + water (O) ⇌ CC(O)c1cccc(S(C)=O)c1 | addition of water to the C=C bond | -41.0 | 6.6 |
| C=Cc1cccc(S(C)=O)c1 + bromine (BrBr) ⇌ CS(=O)c1cccc(C(Br)CBr)c1 | addition of bromine to the C=C bond | -109.8 | -60.0 |
| C=Cc1cccc(S(C)=O)c1 + chlorine (ClCl) ⇌ C=Cc1cccc(S(C)=O)c1Cl + hydrogen chloride (Cl) | chlorination of the aromatic ring | -117.1 | -112.7 |